Calculated conformers (isolated molecules, atoms numbered as in the SMILES, hydrogens last, from a machine-learned potential, ±0.004 eV):

**C#Cc1ccc2cnc(OCC(F)F)cc2c1**

| conformer | shape | relative energy (eV) |
| --- | --- | --- |
| 1 | N8-C9-O10-C11 5°; C9-O10-C11-C12 -81°; O10-C11-C12-F13 -179° | 0.000 |
| 2 | N8-C9-O10-C11 -3°; C9-O10-C11-C12 -178°; O10-C11-C12-F13 69° | 0.013 |
| 3 | N8-C9-O10-C11 1°; C9-O10-C11-C12 179°; O10-C11-C12-F13 -59° | 0.067 |

**CCO[C@]1(CCO)CCC[C@H]2NCO[C@H]21**

| conformer | shape | relative energy (eV) |
| --- | --- | --- |
| 1 | C1-C2-O3-C4 -177°; C2-O3-C4-C5 64°; O3-C4-C5-C6 54°; C4-C5-C6-O7 -177°; C5-C6-O7-H25 62°; O3 on C4 axial; C5 on C4 equatorial; N12 on C11 equatorial; O14 on C15 axial | 0.000 |
| 2 | C1-C2-O3-C4 -160°; C2-O3-C4-C5 -50°; O3-C4-C5-C6 74°; C4-C5-C6-O7 54°; C5-C6-O7-H25 24°; O3 on C4 axial; C5 on C4 equatorial; N12 on C11 equatorial; O14 on C15 axial; hydrogen bond O7-H···O14 1.94 Å | 0.064 |
| 3 | C1-C2-O3-C4 -175°; C2-O3-C4-C5 -67°; O3-C4-C5-C6 -61°; C4-C5-C6-O7 63°; C5-C6-O7-H25 -45°; hydrogen bond O7-H···O3 1.96 Å | 0.070 |
| 4 | C1-C2-O3-C4 -74°; C2-O3-C4-C5 -30°; O3-C4-C5-C6 -176°; C4-C5-C6-O7 -84°; C5-C6-O7-H25 67°; O3 on C4 axial; C5 on C4 equatorial; N12 on C11 equatorial; O14 on C15 axial; hydrogen bond O7-H···O14 1.82 Å | 0.104 |
| 5 | C1-C2-O3-C4 -118°; C2-O3-C4-C5 -58°; O3-C4-C5-C6 -49°; C4-C5-C6-O7 88°; C5-C6-O7-H25 -177°; O3 on C4 axial; C5 on C4 equatorial; N12 on C11 equatorial; O14 on C15 axial | 0.161 |

**CCO[C@]1(CCO)CCC[C@H]2NCO[C@@H]21**

| conformer | shape | relative energy (eV) |
| --- | --- | --- |
| 1 | C1-C2-O3-C4 -179°; C2-O3-C4-C5 59°; O3-C4-C5-C6 49°; C4-C5-C6-O7 84°; C5-C6-O7-H25 -66°; O3 on C4 axial; C5 on C4 equatorial; N12 on C11 equatorial; O14 on C15 equatorial; hydrogen bond O7-H···O14 1.84 Å | 0.000 |
| 2 | C1-C2-O3-C4 -164°; C2-O3-C4-C5 -55°; O3-C4-C5-C6 169°; C4-C5-C6-O7 -85°; C5-C6-O7-H25 40°; O3 on C4 axial; C5 on C4 equatorial; N12 on C11 equatorial; O14 on C15 equatorial; hydrogen bond O7-H···O14 1.95 Å | 0.085 |
| 3 | C1-C2-O3-C4 -179°; C2-O3-C4-C5 -56°; O3-C4-C5-C6 -54°; C4-C5-C6-O7 175°; C5-C6-O7-H25 178°; O3 on C4 axial; C5 on C4 equatorial; N12 on C11 equatorial; O14 on C15 equatorial | 0.089 |
| 4 | C1-C2-O3-C4 170°; C2-O3-C4-C5 -59°; O3-C4-C5-C6 -50°; C4-C5-C6-O7 174°; C5-C6-O7-H25 62°; O3 on C4 axial; C5 on C4 equatorial; N12 on C11 equatorial; O14 on C15 equatorial | 0.132 |

**CCO[C@]1(CCO)CCC[C@@H]2NCO[C@@H]21**

| conformer | shape | relative energy (eV) |
| --- | --- | --- |
| 1 | C1-C2-O3-C4 -108°; C2-O3-C4-C5 167°; O3-C4-C5-C6 41°; C4-C5-C6-O7 -77°; C5-C6-O7-H25 53°; O3 on C4 equatorial; C5 on C4 axial; N12 on C11 equatorial; O14 on C15 axial; hydrogen bond O7-H···O3 1.94 Å | 0.000 |
| 2 | C1-C2-O3-C4 178°; C2-O3-C4-C5 -71°; O3-C4-C5-C6 -58°; C4-C5-C6-O7 -86°; C5-C6-O7-H25 176°; O3 on C4 equatorial; C5 on C4 axial; N12 on C11 equatorial; O14 on C15 axial | 0.021 |
| 3 | C1-C2-O3-C4 -170°; C2-O3-C4-C5 58°; O3-C4-C5-C6 47°; C4-C5-C6-O7 -164°; C5-C6-O7-H25 -174° | 0.025 |
| 4 | C1-C2-O3-C4 -177°; C2-O3-C4-C5 -40°; O3-C4-C5-C6 81°; C4-C5-C6-O7 73°; C5-C6-O7-H25 -80°; hydrogen bond O7-H···O14 1.90 Å | 0.032 |
| 5 | C1-C2-O3-C4 -163°; C2-O3-C4-C5 -179°; O3-C4-C5-C6 61°; C4-C5-C6-O7 86°; C5-C6-O7-H25 180°; O3 on C4 equatorial; C5 on C4 axial; N12 on C11 equatorial; O14 on C15 axial | 0.043 |

**COCN([C@H](O)c1c[nH]c(F)c1OC)[C@@]1(Cl)C[C@@H](NC(C)=O)C1**

| conformer | shape | relative energy (eV) |
| --- | --- | --- |
| 1 | C1-O2-C3-N4 66°; O2-C3-N4-C5 75°; C3-N4-C5-O6 -65°; N4-C5-O6-H30 40°; N4-C5-C7-C8 -113°; hydrogen bond O6-H···O2 1.90 Å | 0.000 |
| 2 | C1-O2-C3-N4 82°; O2-C3-N4-C5 -106°; C3-N4-C5-O6 65°; N4-C5-O6-H30 61°; N4-C5-C7-C8 121° | 0.057 |
| 3 | C1-O2-C3-N4 73°; O2-C3-N4-C5 56°; C3-N4-C5-O6 30°; N4-C5-O6-H30 -70°; N4-C5-C7-C8 141° | 0.112 |
| 4 | C1-O2-C3-N4 63°; O2-C3-N4-C5 81°; C3-N4-C5-O6 56°; N4-C5-O6-H30 177°; N4-C5-C7-C8 109° | 0.135 |
| 5 | C1-O2-C3-N4 71°; O2-C3-N4-C5 88°; C3-N4-C5-O6 -36°; N4-C5-O6-H30 -60°; N4-C5-C7-C8 -116° | 0.145 |

**CC[C@H](C(=O)NC)C(F)(F)F**

| conformer | shape | relative energy (eV) |
| --- | --- | --- |
| 1 | C1-C2-C3-C4 -67°; C2-C3-C4-O5 -28°; C3-C4-N6-C7 174°; C2-C3-C8-F9 -59° | 0.000 |
| 2 | C1-C2-C3-C4 -57°; C2-C3-C4-O5 105°; C3-C4-N6-C7 -179°; C2-C3-C8-F9 56° | 0.001 |
| 3 | C1-C2-C3-C4 71°; C2-C3-C4-O5 11°; C3-C4-N6-C7 -179°; C2-C3-C8-F9 -162° | 0.053 |
| 4 | C1-C2-C3-C4 -167°; C2-C3-C4-O5 99°; C3-C4-N6-C7 -180°; C2-C3-C8-F9 51° | 0.060 |
| 5 | C1-C2-C3-C4 -163°; C2-C3-C4-O5 -23°; C3-C4-N6-C7 175°; C2-C3-C8-F9 -59° | 0.084 |